**Conformers (computed, isolated molecules, atoms numbered as in the SMILES, hydrogens last, from a machine-learned potential, ±0.4 kJ/mol)**

C=C/C=C(/CCl)C(=O)C(=O)O

conformer	shape	ΔE (kJ/mol)
1	C1-C2-C3-C4 179°; C3-C4-C5-Cl6 -122°; C3-C4-C7-O8 32°; C4-C7-C9-O10 10°; C7-C9-O11-H18 -2°; hydrogen bond O11-H···O8 1.98 Å	0.0
2	C1-C2-C3-C4 -177°; C3-C4-C5-Cl6 116°; C3-C4-C7-O8 139°; C4-C7-C9-O10 -4°; C7-C9-O11-H18 2°; hydrogen bond O11-H···O8 1.97 Å	7.7
3	C1-C2-C3-C4 -180°; C3-C4-C5-Cl6 123°; C3-C4-C7-O8 -20°; C4-C7-C9-O10 -40°; C7-C9-O11-H18 177°	8.5
4	C1-C2-C3-C4 46°; C3-C4-C5-Cl6 -115°; C3-C4-C7-O8 -135°; C4-C7-C9-O10 8°; C7-C9-O11-H18 -3°; hydrogen bond O11-H···O8 2.00 Å	15.2

C=C/C=C(/CCl)C(=O)C(C)C

conformer	shape	ΔE (kJ/mol)
1	C1-C2-C3-C4 179°; C3-C4-C5-Cl6 -118°; C3-C4-C7-O8 32°; C4-C7-C9-C10 -168°	0.0
2	C1-C2-C3-C4 179°; C3-C4-C5-Cl6 114°; C3-C4-C7-O8 132°; C4-C7-C9-C10 -103°	2.4
3	C1-C2-C3-C4 179°; C3-C4-C5-Cl6 92°; C3-C4-C7-O8 37°; C4-C7-C9-C10 -158°	3.2

C=C/C=C(/CCl)C(=O)C(F)(F)F

conformer	shape	ΔE (kJ/mol)
1	C1-C2-C3-C4 179°; C3-C4-C5-Cl6 -106°; C3-C4-C7-O8 31°; C4-C7-C9-F10 -70°	0.0
2	C1-C2-C3-C4 180°; C3-C4-C5-Cl6 -1°; C3-C4-C7-O8 27°; C4-C7-C9-F10 52°	4.3
3	C1-C2-C3-C4 179°; C3-C4-C5-Cl6 112°; C3-C4-C7-O8 142°; C4-C7-C9-F10 -141°	5.2
4	C1-C2-C3-C4 179°; C3-C4-C5-Cl6 117°; C3-C4-C7-O8 118°; C4-C7-C9-F10 56°	12.7
5	C1-C2-C3-C4 -43°; C3-C4-C5-Cl6 115°; C3-C4-C7-O8 130°; C4-C7-C9-F10 1°	14.7

C=C/C=C(\CCl)C(=O)C(F)(F)F

conformer	shape	ΔE (kJ/mol)
1	C1-C2-C3-C4 -180°; C3-C4-C5-Cl6 -84°; C3-C4-C7-O8 -180°; C4-C7-C9-F10 179°	0.0
2	C1-C2-C3-C4 178°; C3-C4-C5-Cl6 82°; C3-C4-C7-O8 -2°; C4-C7-C9-F10 -63°	8.2
3	C1-C2-C3-C4 -38°; C3-C4-C5-Cl6 97°; C3-C4-C7-O8 174°; C4-C7-C9-F10 64°	10.9
4	C1-C2-C3-C4 51°; C3-C4-C5-Cl6 108°; C3-C4-C7-O8 168°; C4-C7-C9-F10 66°	20.0